# Calculated isomers (isolated molecules, 298.15 K)

## C9H15NO3 (±0.6 kcal/mol)

{"isomer": "CC(C)(C)COC(=O)OCCC#N", "delta_h_relative_to_the_lowest_isomer_listed_kcal_per_mol": 0.0}
{"isomer": "CC(=O)OCN(C=O)CC1CCC1", "delta_h_relative_to_the_lowest_isomer_listed_kcal_per_mol": 13.3}
{"isomer": "COC(=O)CC(=N)OCC1CCC1", "delta_h_relative_to_the_lowest_isomer_listed_kcal_per_mol": 27.1}
{"isomer": "COC(=O)COC(=N)CC1CCC1", "delta_h_relative_to_the_lowest_isomer_listed_kcal_per_mol": 27.9}
{"isomer": "CN(C)COCOCc1ccco1", "delta_h_relative_to_the_lowest_isomer_listed_kcal_per_mol": 51.0}

## C19H23BrN2O (±0.3 kcal/mol)

{"isomer": "O[C@@H](c1ccncc1)c1ccccc1CC[C@@]1(Br)CCCNC1", "delta_h_relative_to_the_lowest_isomer_listed_kcal_per_mol": 0.0}
{"isomer": "O[C@@H](c1ccncc1)c1ccccc1CC[C@]1(Br)CCCNC1", "delta_h_relative_to_the_lowest_isomer_listed_kcal_per_mol": 4.1}

## C5H8N2O4 (±0.5 kcal/mol)

{"isomer": "NC(=O)COC(=O)[C@@H](N)C=O", "delta_h_relative_to_the_lowest_isomer_listed_kcal_per_mol": 0.0}
{"isomer": "C=CCOC(=O)[C@@H](N)[N+](=O)[O-]", "delta_h_relative_to_the_lowest_isomer_listed_kcal_per_mol": 81.9}

## C14H14O (±0.2 kcal/mol)

{"isomer": "C#C[C@@H]1CCC(=O)[C@@H](c2ccccc2)C1", "delta_h_relative_to_the_lowest_isomer_listed_kcal_per_mol": 0.0}
{"isomer": "C#C[C@@H]1CCC(=O)[C@H](c2ccccc2)C1", "delta_h_relative_to_the_lowest_isomer_listed_kcal_per_mol": 0.6}

## C13H17N5O (±0.3 kcal/mol)

{"isomer": "C[C@@]12NCC[C@@H]1CO[C@@H](Cc1cncnn1)[C@@H]2C#N", "delta_h_relative_to_the_lowest_isomer_listed_kcal_per_mol": 0.0}
{"isomer": "C[C@@]12NCC[C@@H]1CO[C@@H](Cc1cncnn1)[C@H]2C#N", "delta_h_relative_to_the_lowest_isomer_listed_kcal_per_mol": 1.0}
{"isomer": "C[C@@]12NCC[C@@H]1CO[C@H](Cc1cncnn1)[C@H]2C#N", "delta_h_relative_to_the_lowest_isomer_listed_kcal_per_mol": 3.0}
{"isomer": "C[C@@]12NCC[C@H]1CO[C@@H](Cc1cncnn1)[C@@H]2C#N", "delta_h_relative_to_the_lowest_isomer_listed_kcal_per_mol": 8.6}

## C9H15ClN2O2 (±0.6 kcal/mol)

{"isomer": "NN[C@@H]1CC[C@@]2(C(=O)OCCl)CC[C@@H]12", "delta_h_relative_to_the_lowest_isomer_listed_kcal_per_mol": 0.0}
{"isomer": "C=C[C@@H]1C[C@@H](/C=N/O)CC[C@@]1(Cl)NO", "delta_h_relative_to_the_lowest_isomer_listed_kcal_per_mol": 42.1}

## C9H12O4 (±0.2 kcal/mol)

{"isomer": "C=C(C)[C@@H](O)/C=C/C(=O)C(=O)OC", "delta_h_relative_to_the_lowest_isomer_listed_kcal_per_mol": 0.0}
{"isomer": "C=C(C)[C@@H](O)/C=C\\C(=O)C(=O)OC", "delta_h_relative_to_the_lowest_isomer_listed_kcal_per_mol": 1.4}

## C19H28FN (±0.3 kcal/mol)

{"isomer": "C#C[C@@H]1CCC[C@@]23CC[C@H](F)[C@@H](CN)[C@H]2C[C@H](C=C)C[C@@H]13", "delta_h_relative_to_the_lowest_isomer_listed_kcal_per_mol": 0.0}
{"isomer": "C#C[C@@H]1CCC[C@@]23CC[C@@H](F)[C@H](CN)[C@@H]2C[C@@H](C=C)C[C@@H]13", "delta_h_relative_to_the_lowest_isomer_listed_kcal_per_mol": 0.3}
{"isomer": "C#C[C@@H]1CCC[C@@]23CC[C@@H](F)[C@H](CN)[C@H]2C[C@@H](C=C)C[C@@H]13", "delta_h_relative_to_the_lowest_isomer_listed_kcal_per_mol": 1.0}
{"isomer": "C#C[C@@H]1CCC[C@@]23CC[C@@H](F)[C@@H](CN)[C@H]2C[C@H](C=C)C[C@H]13", "delta_h_relative_to_the_lowest_isomer_listed_kcal_per_mol": 10.1}